**Electron affinities of radicals (calculated, isolated molecules, 298.15 K, from a machine-learned potential, ±0.5 kcal/mol)**

radical: anion, electron affinity (kcal/mol)
CSC(=O)[CH]N(C)C: CSC(=O)[CH-]N(C)C, 32.9
CSC(=O)[CH]NC(C)=O: CSC(=O)[CH-]NC(C)=O, 45.7
CSC(=O)C[N]C(C)=O: CSC(=O)C[N-]C(C)=O, 72.7
[CH2]C(=O)NCC(=O)SC: [CH2-]C(=O)NCC(=O)SC, 39.6
CSC(=O)[CH]P(C)C: CSC(=O)[CH-]P(C)C, 52.8
CSC(=O)[CH]S(C)(=O)=O: CSC(=O)[CH-]S(C)(=O)=O, 76.8
[CH2]S(=O)(=O)CC(=O)SC: [CH2-]S(=O)(=O)CC(=O)SC, 58.0
CSC(=O)[CH]c1ccc(C(F)(F)F)cc1: CSC(=O)[CH-]c1ccc(C(F)(F)F)cc1, 61.4
CSC(=O)[CH]c1ccc([N+](=O)[O-])cc1: CSC(=O)[CH-]c1ccc([N+](=O)[O-])cc1, 68.2